**Calculated torsional profiles (gas phase, the rest relaxed at each angle, atoms numbered as in the SMILES, hydrogens last, machine-learned potential, ±0.4 kJ/mol)**

OC[C@@H]([SiH3])Cl

O1-C2-C3-Si4 angle (degrees): relative energy (kJ/mol)
0: 21.5
15: 18.2
30: 12.8
45: 8.8
60: 8.1
75: 10.6
90: 15.9
105: 21.3
120: 22.1
135: 16.3
150: 8.1
165: 1.9
180: 0.0
195: 3.6
210: 12.5
225: 23.9
240: 32.1
255: 31.7
270: 23.9
285: 16.7
300: 14.0
315: 14.6
330: 16.8
345: 20.2

CC(C)(C)c1nccc(-c2cccs2)n1

C8-C9-C10-C11 angle (degrees): relative energy (kJ/mol)
0: 0.0
15: 0.9
30: 4.1
45: 9.5
60: 16.5
75: 23.1
90: 26.4
105: 23.8
120: 17.5
135: 11.2
150: 6.5
165: 3.8
180: 3.0
195: 3.8
210: 6.5
225: 11.2
240: 17.5
255: 23.8
270: 26.4
285: 23.1
300: 16.5
315: 9.5
330: 4.1
345: 0.9